Isomers (calculated, gas phase, 298.15 K):

C6H7NO3S (±0.2 kcal/mol):

| isomer | enthalpy above the lowest of these (kcal/mol) |
| --- | --- |
| C[S@](=O)[C@@H]1COC(=O)[C@H]1C#N | 0.0 |
| C[S@](=O)[C@H]1COC(=O)[C@@H]1C#N | 1.4 |
| C[S@](=O)[C@@H]1COC(=O)[C@@H]1C#N | 2.3 |
| C[S@](=O)[C@H]1COC(=O)[C@H]1C#N | 2.5 |

C11H13BrO2 (±0.6 kcal/mol):

| isomer | enthalpy above the lowest of these (kcal/mol) |
| --- | --- |
| CC(=O)O[C@H](Br)Cc1ccc(C)cc1 | 0.0 |
| CC(=O)O[C@H](CBr)c1ccc(C)cc1 | 0.5 |
| CC(=O)O[C@H](CBr)Cc1ccccc1 | 0.6 |
| CC(=O)O[C@H](Br)CCc1ccccc1 | 1.8 |

C14H16N2O4S (±0.3 kcal/mol):

| isomer | enthalpy above the lowest of these (kcal/mol) |
| --- | --- |
| CC(=O)c1ocnc1CC(=O)[C@]1(C(C)=O)CS[C@@H]2NC[C@@H]21 | 0.0 |
| CC(=O)c1ocnc1CC(=O)[C@]1(C(C)=O)CS[C@H]2NC[C@H]21 | 0.2 |
| CC(=O)c1ocnc1CC(=O)[C@]1(C(C)=O)CS[C@@H]2NC[C@H]21 | 25.6 |

C16H28N2O2S (±0.3 kcal/mol):

| isomer | enthalpy above the lowest of these (kcal/mol) |
| --- | --- |
| CN[C@H]1C[C@H]2CC[C@@H](SC3CC3)C[C@@H]2[C@@H](CO)[C@H]1/C=N/O | 0.0 |
| CN[C@H]1C[C@H]2CC[C@@H](SC3CC3)C[C@@H]2[C@H](CO)[C@@H]1/C=N/O | 5.5 |
| CN[C@H]1C[C@@H]2CC[C@H](SC3CC3)C[C@@H]2[C@H](CO)[C@@H]1/C=N/O | 7.8 |
| CN[C@H]1C[C@H]2CC[C@H](SC3CC3)C[C@H]2[C@H](CO)[C@H]1/C=N\O | 9.7 |